**Bonds broken and formed, calculated (isolated molecules, 298.15 K, bond dissociation enthalpies in kcal/mol, from a machine-learned potential, ±0.5 kcal/mol)**

NC(=O)c1ccc(S)cn1 + hydrogen chloride (Cl) -> NC(=O)c1ncc(S)cc1Cl + hydrogen ([H][H]): ΔH 21.7 kcal/mol
  broken: C-H in NC(=O)c1ccc(S)cn1 115.6, Cl-H in hydrogen chloride (Cl) 103.0
  formed: C-Cl in NC(=O)c1ncc(S)cc1Cl 92.8, H-H in hydrogen ([H][H]) 104.1

CCN1CCN(CN)CC1 + chloromethane (CCl) -> ethylamine (CCN) + CCN1CCN(Cl)CC1: ΔH 18.8 kcal/mol
  broken: C-N in CCN1CCN(CN)CC1 77.1, C-Cl in chloromethane (CCl) 83.6
  formed: C-C in ethylamine (CCN) 82.5, N-Cl in CCN1CCN(Cl)CC1 59.4

O=CCC=NO + chlorine (ClCl) -> O=CCl + ON=CCCl: ΔH -24.7 kcal/mol
  broken: C-C in O=CCC=NO 68.7, Cl-Cl in chlorine (ClCl) 57.8
  formed: C-Cl in O=CCl 82.9, C-Cl in ON=CCCl 68.3